Reaction thermochemistry (computed, gas phase, 298.15 K, from a machine-learned potential, ±3 kJ/mol)

reaction                                                                                  type                                                                reaction enthalpy (kJ/mol)
CC(O)C1C(=O)NC1CCl -> CC(=O)C1C(=O)NC1CCl + [H][H]                                        reverse of the hydrogenation of the C=O bond                        65
O=S1CC2CCSC2C1 + O -> C1CC2CSCC2S1 + OO                                                   reverse of the oxidation of the sulfur atom with hydrogen peroxide  219
C=CC + CC1CS1 -> C=CCC1CS1 + C                                                            reverse of the exchange of groups with methane                      -11
O=[N+]([O-])c1cnc(O)cc1[SiH3] + O -> Oc1cc([SiH3])ccn1 + O[N+](=O)[O-]                    reverse of the nitration of the aromatic ring with nitric acid      132
NC1(Cl)CSC(Cl)C1 + Cl -> NC1CSC(Cl)C1 + ClCl                                              reverse of the chlorination of a saturated carbon                   141
COC(O)(C=CCC1CC1)CF -> O=C(C=CCC1CC1)CF + CO                                              reverse of the addition of methanol to the carbonyl group           36
CC(=N)OC(CCO)CCBr -> C=CC(CCO)OC(C)=N + Br                                                reverse of the addition of hydrogen bromide to the C=C bond         68
Nc1ccc(C2COC(=O)C2Cl)cc1 + Cl -> Nc1ccc(C2COC(=O)C2)cc1 + ClCl                            reverse of the chlorination of a saturated carbon                   111
C#CC1CCC(c2ccncc2Cl)CC1 + Cl -> C#CC1CCC(c2ccncc2)CC1 + ClCl                              reverse of the chlorination of the aromatic ring                    119
Fc1cccc(C(Cl)CCc2ccccc2)c1 -> Fc1cccc(C=CCc2ccccc2)c1 + Cl                                reverse of the addition of hydrogen chloride to the C=C bond        55
C#CC(C=CC(O)c1ccc([N+](=O)[O-])cc1)=NO + O -> C#CC(=O)C=CC(O)c1ccc([N+](=O)[O-])cc1 + NO  reverse of the oxime formation                                      58
CC1CCCC(Cl)N1 + FC(F)F -> FC(F)(F)C1CCCC(Cl)N1 + C                                        reverse of the exchange of groups with methane                      -28